Calculated positions (Å) and forces (eV/Å, ±0.009), one bond to hydrogen stretched or pressed. Atoms in the order of the SMILES, hydrogens last

| molecule | bond | relaxed length (Å) | length (Å) | force on H, away from its neighbour (eV/Å) | energy above the relaxed shape (eV) |
| --- | --- | --- | --- | --- | --- |
| CC#C[C@@H]1C=C[C@@H](c2ccco2)C=C1 | C10–H23 | 1.08 | 0.99 | 3.99 | 0.16 |
| CP(C)C[C@H](O)[C@H](O)C(F)F | C7–H22 | 1.09 | 1.41 | -4.45 | 0.99 |

# CC#C[C@@H]1C=C[C@@H](c2ccco2)C=C1

C1: at (-4.89, 1.44, -1.73); force (0.02, -0.01, 0.00)
C2: at (-3.46, 1.38, -1.44); force (-0.07, 0.00, -0.01)
C3: at (-2.28, 1.32, -1.19); force (0.06, 0.00, 0.01)
C4: at (-0.85, 1.22, -0.88); force (0.01, 0.01, 0.00)
C5: at (-0.25, 0.00, -1.52); force (-0.01, 0.01, -0.02)
C6: at (0.39, -0.95, -0.84); force (-0.01, 0.02, 0.03)
C7: at (0.59, -0.93, 0.65); force (0.00, 0.00, 0.01)
C8: at (2.03, -1.10, 1.01); force (0.02, -0.01, -0.01)
C9: at (2.70, -2.05, 1.71); force (0.00, 0.09, -0.05)
C10: at (4.08, -1.65, 1.71); force (-2.98, 1.82, -1.64)
C11: at (4.13, -0.49, 1.02); force (-0.12, 0.02, -0.03)
O12: at (2.89, -0.13, 0.59); force (0.02, -0.01, 0.01)
C13: at (0.01, 0.30, 1.29); force (0.02, -0.02, 0.02)
C14: at (-0.63, 1.26, 0.61); force (-0.02, 0.02, -0.02)
H15: at (-5.46, 1.59, -0.81); force (0.00, 0.00, 0.01)
H16: at (-5.23, 0.51, -2.19); force (0.00, 0.00, 0.00)
H17: at (-5.12, 2.25, -2.41); force (0.01, 0.01, 0.00)
H18: at (-0.37, 2.11, -1.31); force (-0.01, -0.01, 0.01)
H19: at (-0.36, -0.08, -2.59); force (0.00, 0.00, 0.00)
H20: at (0.80, -1.80, -1.37); force (0.01, -0.03, -0.01)
H21: at (0.09, -1.81, 1.08); force (0.00, 0.01, -0.01)
H22: at (2.27, -2.93, 2.16); force (-0.01, -0.02, 0.01)
H23: at (4.84, -2.12, 2.14); force (3.08, -1.89, 1.70)
H24: at (4.93, 0.18, 0.77); force (0.00, 0.00, 0.00)
H25: at (0.13, 0.40, 2.36); force (-0.01, 0.00, -0.01)
H26: at (-1.03, 2.11, 1.14); force (0.00, 0.00, 0.00)

# CP(C)C[C@H](O)[C@H](O)C(F)F

C1: at (1.44, -1.50, -2.65); force (0.00, -0.02, 0.02)
P2: at (1.02, -1.59, -0.86); force (0.01, 0.01, -0.01)
C3: at (2.56, -0.90, -0.15); force (-0.01, 0.00, 0.03)
C4: at (-0.08, -0.11, -0.75); force (0.03, -0.03, 0.01)
C5: at (-0.68, 0.02, 0.65); force (-0.36, -0.04, -0.34)
O6: at (-1.49, -1.10, 0.98); force (0.06, 0.01, 0.02)
C7: at (-1.59, 1.24, 0.74); force (-2.37, -0.14, -2.54)
O8: at (-0.88, 2.43, 0.46); force (-0.24, -0.28, -0.13)
C9: at (-2.24, 1.32, 2.11); force (-0.37, 0.00, -0.21)
F10: at (-1.28, 1.66, 3.03); force (0.05, 0.01, -0.04)
F11: at (-3.16, 2.31, 2.14); force (0.03, 0.00, 0.05)
H12: at (2.23, -2.21, -2.87); force (0.00, 0.00, 0.00)
H13: at (1.77, -0.50, -2.93); force (0.00, 0.00, -0.01)
H14: at (0.56, -1.77, -3.24); force (-0.01, 0.00, 0.00)
H15: at (2.42, -0.73, 0.92); force (0.00, 0.00, -0.02)
H16: at (3.37, -1.62, -0.27); force (0.01, -0.01, 0.00)
H17: at (2.84, 0.04, -0.62); force (0.00, 0.01, -0.01)
H18: at (-0.90, -0.25, -1.46); force (-0.01, 0.01, 0.03)
H19: at (0.46, 0.80, -1.01); force (0.00, 0.01, -0.01)
H20: at (0.12, 0.14, 1.39); force (-0.02, 0.06, 0.03)
H21: at (-1.01, -1.89, 0.71); force (0.00, 0.01, 0.00)
H22: at (-2.62, 1.12, -0.22); force (3.20, 0.35, 3.07)
H23: at (-0.40, 2.68, 1.25); force (-0.05, 0.01, 0.06)
H24: at (-2.70, 0.39, 2.42); force (0.02, 0.01, -0.02)